Computed reaction enthalpies from bond strengths (gas phase, 298.15 K, bond dissociation enthalpies in kJ/mol, machine-learned potential, ±3 kJ/mol)

C=CC1CCC(c2ccncc2)C1=O + F -> C=CF + O=C1CCCC1c1ccncc1; broken C-C in C=CC1CCC(c2ccncc2)C1=O 385.3, F-H in F 570.3; formed C-F in C=CF 519.4, C-H in O=C1CCCC1c1ccncc1 384.0; ΔH 955.6 - 903.4 = 52.2 kJ/mol